Computed bond dissociation enthalpies (gas phase, 298.15 K, some bonds left out, from a machine-learned potential, ±2 kJ/mol):

CC(C)(C)n1nccn1:

bond: radicals formed, bond dissociation enthalpy (kJ/mol)
C-H: CC(C)(C)n1n[c]cn1 + [H], 499.6
C-H: [CH2]C(C)(C)n1nccn1 + [H], 434.4
C-C: [CH3] + C[C](C)n1nccn1, 343.9

CC(C)(C)n1ncnn1:

C-H: CC(C)(C)n1n[c]nn1 + [H], 505.7
C-H: [CH2]C(C)(C)n1ncnn1 + [H], 434.4
C-N: C[C](C)C + C1=N[N]N=N1, 430.6
C-C: [CH3] + C[C](C)n1ncnn1, 347.6

CC(C)(NO)N1CCC1:

C-H: [CH2]C(C)(NO)N1CCC1 + [H], 428.5
C-H: CC(C)(NO)N1C[CH]C1 + [H], 427.7
C-H: CC(C)(NO)N1[CH]CC1 + [H], 387.3
N-H: CC(C)([N]O)N1CCC1 + [H], 340.0
C-N: C[C](C)NO + C1C[N]C1, 328.0
O-H: CC(C)(N[O])N1CCC1 + [H], 307.2
C-N: C[C](C)N1CCC1 + [NH]O, 271.4
N-O: CC(C)([NH])N1CCC1 + [OH], 259.9